Calculated bond dissociation enthalpies (gas phase, 298.15 K, ±0.02 eV)

**Cl[SiH2]CCc1ccccc1**

| bond | radicals formed | bond dissociation enthalpy (eV) |
| --- | --- | --- |
| Cl-Si | [Cl] + [SiH2]CCc1ccccc1 | 4.916 |
| C-Si | [SiH2]Cl + [CH2]Cc1ccccc1 | 3.881 |
| C-C | [CH2][SiH2]Cl + [CH2]c1ccccc1 | 3.274 |
| C-C | [CH2]C[SiH2]Cl + [c]1ccccc1 | 4.359 |
| Si-H | Cl[SiH]CCc1ccccc1 + [H] | 4.015 |
| C-H | Cl[SiH2][CH]Cc1ccccc1 + [H] | 4.234 |
| C-H | Cl[SiH2]C[CH]c1ccccc1 + [H] | 3.726 |
| C-H | Cl[SiH2]CCc1[c]cccc1 + [H] | 4.871 |
| C-H | Cl[SiH2]CCc1c[c]ccc1 + [H] | 4.884 |
| C-H | Cl[SiH2]CCc1cc[c]cc1 + [H] | 4.897 |

**CC(C)C(C)(C)CCl**

| bond | radicals formed | bond dissociation enthalpy (eV) |
| --- | --- | --- |
| C-C | [CH3] + C[CH]C(C)(C)CCl | 3.759 |
| C-C | C[CH]C + C[C](C)CCl | 3.500 |
| C-C | C[C](CCl)C(C)C + [CH3] | 3.637 |
| C-C | C[C](C)C(C)C + [CH2]Cl | 3.702 |
| C-Cl | [CH2]C(C)(C)C(C)C + [Cl] | 3.714 |
| C-H | [CH2]C(C)C(C)(C)CCl + [H] | 4.407 |
| C-H | C[C](C)C(C)(C)CCl + [H] | 4.182 |
| C-H | [CH2]C(C)(CCl)C(C)C + [H] | 4.408 |
| C-H | CC(C)C(C)(C)[CH]Cl + [H] | 4.234 |